**Computed tautomeric equilibria (isolated molecules, 298.15 K, machine-learned potential, ±1.5 kJ/mol)**

tautomer A: tautomer B | ΔH (A to B) (kJ/mol) | ΔG (A to B) (kJ/mol)
CC(=O)CCCOO: C=C(O)CCCOO | 67.9 | 62.3
CC(=O)CCCOO: CC(O)=CCCOO | 52.6 | 52.7
CC(=O)OCCOO: C=C(O)OCCOO | 126.4 | 128.8
CC(C=O)OO: CC(=CO)OO | 30.3 | 27.5
CC(CC(=O)O)OO: CC(C=C(O)O)OO | 94.0 | 93.4